**Enthalpies of isomers (computed, isolated molecules, 298.15 K)**

C11H23BN4O5S (±0.3 kcal/mol)

isomer: relative enthalpy (kcal/mol)
- C[C@H]1N[C@H](N(CC(=O)O)B(O)O)C[C@@H](NC(=O)CN(C)C)S1: 6.3
- C[C@H]1N[C@H](N(CC(=O)O)B(O)O)C[C@H](NC(=O)CN(C)C)S1: 3.3
- C[C@H]1N[C@@H](N(CC(=O)O)B(O)O)C[C@@H](NC(=O)CN(C)C)S1: 3.2
- C[C@H]1N[C@@H](N(CC(=O)O)B(O)O)C[C@H](NC(=O)CN(C)C)S1: 0.0

C9H13ClO3S2 (±0.2 kcal/mol)

- O=C(O)[C@H]1CCC[C@]2(Cl)SC[C@@H](S)[C@@]12O: 10.8
- O=C(O)[C@H]1CCC[C@]2(Cl)SC[C@H](S)[C@@]12O: 2.8
- O=C(O)[C@H]1CCC[C@@]2(Cl)SC[C@H](S)[C@]12O: 1.5
- O=C(O)[C@H]1CCC[C@]2(Cl)SC[C@H](S)[C@]12O: 0.0

C10H16O2S (±0.6 kcal/mol)

- CC#C[C@@H]1CC[C@H](S(C)(=O)=O)CC1: 36.1
- C=C[C@H](CCO)S/C=C/CC(C)=O: 34.4
- CC(C)COCOCc1cccs1: 23.2
- CC(=O)[C@]12C[C@H]1SCC[C@H]2CCO: 21.8
- C=C[C@H](CC(=O)O)C[C@@H](C=C)SC: 17.2
- C=C[C@H]1CC[C@H](OC(C)=O)C[C@@H]1S: 0.0

C13H14 (±0.6 kcal/mol)

- C#C[C@H]1CC[C@@H](c2ccccc2)C1: 2.4
- C=CC(=C)/C=C/Cc1ccccc1: 0.0

C14H11N5O2S (±0.9 kcal/mol)

- C#C[C@H]1[C@@H](OC)c2ccnc(O)c2CN1C#Cc1nnns1: 101.4
- CN(c1ccc(OC(=O)c2ncncn2)cc1)c1cnsc1: 0.0

C12H16F3N4O3PS (±0.3 kcal/mol)

- C[P@](CC=O)[C@]12CN[C@H](OCc3nnsn3)[C@@H]1O[C@H](C(F)(F)F)C2: 21.1
- C[P@](CC=O)[C@]12CN[C@@H](OCc3nnsn3)[C@@H]1O[C@H](C(F)(F)F)C2: 21.1
- C[P@](CC=O)[C@]12CN[C@@H](OCc3nnsn3)[C@H]1O[C@@H](C(F)(F)F)C2: 2.0
- C[P@](CC=O)[C@]12CN[C@@H](OCc3nnsn3)[C@H]1O[C@H](C(F)(F)F)C2: 0.0

C7H5F3N2O (±0.2 kcal/mol)

- O/N=C\c1ccc(C(F)(F)F)cn1: 2.2
- O/N=C/c1ccc(C(F)(F)F)cn1: 0.0

C11H14N2O (±0.2 kcal/mol)

- NC(=O)C/C=N\CCc1ccccc1: 3.4
- NC(=O)C/C=N/CCc1ccccc1: 0.0